Enthalpies of isomers (computed, gas phase, 298.15 K, from a machine-learned potential, ±1.1 kJ/mol):

C6H10O3

isomer: ΔH relative to the lowest isomer listed (kJ/mol)
- COC(=O)[C@H]1C[C@@H]1OC: 0.0
- COC(=O)[C@H]1C[C@H]1OC: 10.8

C15H17F3N4S

- CCc1nc2c(s1)[C@H]([C@@H](/C=C/C(F)(F)F)Cc1cn[nH]c1)CN2: 0.0
- CCc1nc2c(s1)[C@H]([C@H](/C=C/C(F)(F)F)Cc1cn[nH]c1)CN2: 0.1
- CCc1nc2c(s1)[C@H]([C@@H](/C=C\C(F)(F)F)Cc1cn[nH]c1)CN2: 3.5
- CCc1nc2c(s1)[C@H]([C@H](/C=C\C(F)(F)F)Cc1cn[nH]c1)CN2: 6.8

C10H15NO3S2

- CO[C@H]1CCC[C@H](S(=O)(=O)c2nccs2)C1: 0.0
- CO[C@H]1CCC[C@@H](S(=O)(=O)c2nccs2)C1: 5.1